Calculated reaction energies (gas phase, 298.15 K, ±0.7 kcal/mol)

reaction                                                                                                         type                                                 reaction enthalpy (kcal/mol)  ΔG (kcal/mol)  log10 K
CSc1cccc(S(=O)(=O)NCO)c1 = CSc1cccc(S(=O)(=O)NC=O)c1 + hydrogen ([H][H])                                         loss of hydrogen from the alcohol                    11.0                          1.9            -1.4
CSc1cccc(S(=O)(=O)NCO)c1 + hydrogen peroxide (OO) = CS(=O)c1cccc(S(=O)(=O)NCO)c1 + water (O)                     oxidation of the sulfur atom with hydrogen peroxide  -49.7                         -48.3          35.4
CSc1cccc(S(=O)(=O)NCO)c1 + chlorine (ClCl) = CSc1cccc(S(=O)(=O)NC(O)Cl)c1 + hydrogen chloride (Cl)               chlorination of a saturated carbon                   -29.0                         -28.5          20.9
CSc1cccc(S(=O)(=O)NCO)c1 + nitric acid (O[N+](=O)[O-]) = CSc1cc(S(=O)(=O)NCO)ccc1[N+](=O)[O-] + water (O)        nitration of the aromatic ring with nitric acid      -22.5                         -21.3          15.6
CSc1cccc(S(=O)(=O)NCO)c1 + chlorine (ClCl) = O=S(=O)(NCO)c1cccc(SCCl)c1 + hydrogen chloride (Cl)                 chlorination of a saturated carbon                   -21.6                         -21.7          15.9
CSc1cccc(S(=O)(=O)NCO)c1 + nitric acid (O[N+](=O)[O-]) = CSc1cccc(S(=O)(=O)NCO)c1[N+](=O)[O-] + water (O)        nitration of the aromatic ring with nitric acid      -20.2                         -18.7          13.7
CSc1cccc(S(=O)(=O)NCO)c1 + chlorine (ClCl) = CSc1cccc(S(=O)(=O)NCO)c1Cl + hydrogen chloride (Cl)                 chlorination of the aromatic ring                    -23.5                         -22.9          16.8
CSc1cccc(S(=O)(=O)NCO)c1 + chlorine (ClCl) = CSc1cc(S(=O)(=O)NCO)ccc1Cl + hydrogen chloride (Cl)                 chlorination of the aromatic ring                    -26.6                         -26.1          19.2
O=C(NCBr)OCC(F)(F)F + methane (C) = CCOC(=O)NCBr + fluoroform (FC(F)F)                                           exchange of groups with methane                      3.6                           1.7            -1.2
O=C(NCBr)OCC(F)(F)F + chlorine (ClCl) = O=C(NCBr)OC(Cl)C(F)(F)F + hydrogen chloride (Cl)                         chlorination of a saturated carbon                   -24.4                         -23.3          17.1
O=C(NCBr)OCC(F)(F)F + chlorine (ClCl) = O=C(NC(Cl)Br)OCC(F)(F)F + hydrogen chloride (Cl)                         chlorination of a saturated carbon                   -24.2                         -23.5          17.2
O=C(NCBr)OCC(F)(F)F + water (O) = O=C(O)NCBr + OCC(F)(F)F                                                        hydrolysis of the C(=O)-O bond                       1.3                           -0.6           0.4
O=C(NCBr)OCC(F)(F)F + water (O) = NCBr + O=C(O)OCC(F)(F)F                                                        hydrolysis of the C(=O)-N bond                       5.2                           3.6            -2.6
O=C(NCBr)OCC(F)(F)F + hydrogen chloride (Cl) = O=C(NCCl)OCC(F)(F)F + hydrogen bromide (Br)                       exchange of bromine for chlorine                     3.2                           3.2            -2.3
O=C(NCBr)OCC(F)(F)F + methane (C) = CC(F)(F)F + COC(=O)NCBr                                                      exchange of groups with methane                      -1.6                          -3.6           2.6
O=C(NCBr)OCC(F)(F)F + ammonia (N) = NCNC(=O)OCC(F)(F)F + hydrogen bromide (Br)                                   exchange of bromine for amino                        0.9                           1.3            -0.9
CC1CC(S)CCC1=O + chlorine (ClCl) = CC1CC(S)CC(Cl)C1=O + hydrogen chloride (Cl)                                   chlorination of a saturated carbon                   -28.2                         -27.6          20.2
CC1CC(S)CCC1=O + methanol (CO) = COC1(O)CCC(S)CC1C                                                               addition of methanol to the carbonyl group           -10.4                         3.3            -2.4
CC1CC(S)CCC1=O + methylamine (CN) = CN=C1CCC(S)CC1C + water (O)                                                  imine formation with methylamine                     -0.1                          1.1            -0.8
CC1CC(S)CCC1=O + chlorine (ClCl) = CC1CC(S)C(Cl)CC1=O + hydrogen chloride (Cl)                                   chlorination of a saturated carbon                   -30.3                         -29.6          21.7
CC1CC(S)CCC1=O + water (O) = CC1CC(S)CCC1(O)O                                                                    hydration of the carbonyl group                      -7.1                          5.0            -3.7
CC1CC(S)CCC1=O + hydrogen cyanide (C#N) = CC1CC(S)CCC1(O)C#N                                                     addition of hydrogen cyanide to the carbonyl group   -13.1                         -1.5           1.1
CC1CC(S)CCC1=O + hydrogen ([H][H]) = CC1CC(S)CCC1O                                                               hydrogenation of the C=O bond                        -15.3                         -6.3           4.6
CC1CC(S)CCC1=O + hydroxylamine (NO) = CC1CC(S)CCC1=NO + water (O)                                                oxime formation                                      -10.7                         -8.9           6.6
OCc1cocc1Cl + chlorine (ClCl) = OC(Cl)c1cocc1Cl + hydrogen chloride (Cl)                                         chlorination of a saturated carbon                   -31.9                         -31.1          22.8
OCc1cocc1Cl + methane (C) = methanol (CO) + Cc1cocc1Cl                                                           exchange of groups with methane                      3.9                           1.9            -1.4
OCc1cocc1Cl + nitric acid (O[N+](=O)[O-]) = O=[N+]([O-])c1occ(CO)c1Cl + water (O)                                nitration of the aromatic ring with nitric acid      -22.4                         -21.4          15.7
OCc1cocc1Cl + nitric acid (O[N+](=O)[O-]) = O=[N+]([O-])c1occ(Cl)c1CO + water (O)                                nitration of the aromatic ring with nitric acid      -25.5                         -23.6          17.3
OCc1cocc1Cl + chlorine (ClCl) = OCc1coc(Cl)c1Cl + hydrogen chloride (Cl)                                         chlorination of the aromatic ring                    -25.9                         -25.6          18.7
OCc1cocc1Cl = O=Cc1cocc1Cl + hydrogen ([H][H])                                                                   loss of hydrogen from the alcohol                    16.4                          7.9            -5.8
OCc1cocc1Cl + chlorine (ClCl) = OCc1c(Cl)coc1Cl + hydrogen chloride (Cl)                                         chlorination of the aromatic ring                    -26.5                         -26.1          19.1
NCc1nc2ccc(C(N)=O)cc2[nH]1 + methane (C) = methylamine (CN) + Cc1nc2ccc(C(N)=O)cc2[nH]1                          exchange of groups with methane                      5.6                           3.0            -2.2
NCc1nc2ccc(C(N)=O)cc2[nH]1 + chlorine (ClCl) = NCc1nc2c(Cl)cc(C(N)=O)cc2[nH]1 + hydrogen chloride (Cl)           chlorination of the aromatic ring                    -28.2                         -27.8          20.4
NCc1nc2ccc(C(N)=O)cc2[nH]1 + methane (C) = Cc1ccc2nc(CN)[nH]c2c1 + formamide (NC=O)                              exchange of groups with methane                      9.8                           6.5            -4.8
NCc1nc2ccc(C(N)=O)cc2[nH]1 + chlorine (ClCl) = NC(=O)c1ccc2nc(C(N)Cl)[nH]c2c1 + hydrogen chloride (Cl)           chlorination of a saturated carbon                   -31.2                         -30.5          22.4
NCc1nc2ccc(C(N)=O)cc2[nH]1 + nitric acid (O[N+](=O)[O-]) = NCc1nc2c([N+](=O)[O-])cc(C(N)=O)cc2[nH]1 + water (O)  nitration of the aromatic ring with nitric acid      -26.2                         -25.0          18.3
NCc1nc2ccc(C(N)=O)cc2[nH]1 + chlorine (ClCl) = NCc1nc2ccc(C(N)=O)c(Cl)c2[nH]1 + hydrogen chloride (Cl)           chlorination of the aromatic ring                    -26.5                         -26.0          19.1
NCc1nc2ccc(C(N)=O)cc2[nH]1 + water (O) = ammonia (N) + NCc1nc2ccc(C(=O)O)cc2[nH]1                                hydrolysis of the C(=O)-N bond                       -0.2                          -0.1           0.1
NCc1nc2ccc(C(N)=O)cc2[nH]1 + nitric acid (O[N+](=O)[O-]) = NCc1nc2cc([N+](=O)[O-])c(C(N)=O)cc2[nH]1 + water (O)  nitration of the aromatic ring with nitric acid      -24.7                         -23.2          17.0
C=C(C)c1cc(-c2ccc(C#N)cc2)[nH]n1 + hydrogen chloride (Cl) = CC(C)(Cl)c1cc(-c2ccc(C#N)cc2)[nH]n1                  addition of hydrogen chloride to the C=C bond        -13.8                         -2.6           1.9
C=C(C)c1cc(-c2ccc(C#N)cc2)[nH]n1 + hydrogen chloride (Cl) = CC(CCl)c1cc(-c2ccc(C#N)cc2)[nH]n1                    addition of hydrogen chloride to the C=C bond        -10.7                         0.2            -0.1
C=C(C)c1cc(-c2ccc(C#N)cc2)[nH]n1 + water (O) = CC(CO)c1cc(-c2ccc(C#N)cc2)[nH]n1                                  addition of water to the C=C bond                    -6.3                          5.6            -4.1
C=C(C)c1cc(-c2ccc(C#N)cc2)[nH]n1 + water (O) = C=C(C)c1cc(-c2ccc(C(N)=O)cc2)[nH]n1                               addition of water to the C≡N bond                    -17.9                         -6.4           4.7
C=C(C)c1cc(-c2ccc(C#N)cc2)[nH]n1 + hydrogen bromide (Br) = CC(CBr)c1cc(-c2ccc(C#N)cc2)[nH]n1                     addition of hydrogen bromide to the C=C bond         -13.0                         -1.8           1.3
C=C(C)c1cc(-c2ccc(C#N)cc2)[nH]n1 + hydrogen ([H][H]) = CC(C)c1cc(-c2ccc(C#N)cc2)[nH]n1                           hydrogenation of the C=C bond                        -26.2                         -17.6          12.9
C=C(C)c1cc(-c2ccc(C#N)cc2)[nH]n1 + methane (C) = C=Cc1cc(-c2ccc(C#N)cc2)[nH]n1 + ethane (CC)                     exchange of groups with methane                      6.0                           5.0            -3.7
C=CC1CNCOC1 + hydrogen chloride (Cl) = CC(Cl)C1CNCOC1                                                            addition of hydrogen chloride to the C=C bond        -16.6                         -5.6           4.1
C=CC1CNCOC1 + methane (C) = ethylene (C=C) + CC1CNCOC1                                                           exchange of groups with methane                      4.7                           4.0            -3.0
C=CC1CNCOC1 + hydrogen chloride (Cl) = ClCCC1CNCOC1                                                              addition of hydrogen chloride to the C=C bond        -14.4                         -3.5           2.6
C=CC1CNCOC1 + water (O) = OCCC1CNCOC1                                                                            addition of water to the C=C bond                    -7.9                          4.4            -3.3
C=CC1CNCOC1 + hydrogen ([H][H]) = CCC1CNCOC1                                                                     hydrogenation of the C=C bond                        -29.7                         -21.0          15.4
C=CC1CNCOC1 + hydrogen bromide (Br) = CC(Br)C1CNCOC1                                                             addition of hydrogen bromide to the C=C bond         -18.4                         -7.4           5.4
C=CC1CNCOC1 + water (O) = CC(O)C1CNCOC1                                                                          addition of water to the C=C bond                    -10.8                         0.6            -0.4
C=CC1CNCOC1 + chlorine (ClCl) = C=CC1CNCOC1Cl + hydrogen chloride (Cl)                                           chlorination of a saturated carbon                   -32.8                         -32.1          23.5
Cc1c[nH]c(C=O)n1 + hydrogen cyanide (C#N) = Cc1c[nH]c(C(O)C#N)n1                                                 addition of hydrogen cyanide to the carbonyl group   -8.4                          2.5            -1.8
Cc1c[nH]c(C=O)n1 + methanol (CO) = COC(O)c1nc(C)c[nH]1                                                           addition of methanol to the carbonyl group           -8.4                          4.1            -3.0
Cc1c[nH]c(C=O)n1 + water (O) = Cc1c[nH]c(C(O)O)n1                                                                hydration of the carbonyl group                      -3.4                          7.7            -5.7
Cc1c[nH]c(C=O)n1 + methane (C) = formaldehyde (C=O) + Cc1c[nH]c(C)n1                                             exchange of groups with methane                      12.9                          10.9           -8.0
Cc1c[nH]c(C=O)n1 + nitric acid (O[N+](=O)[O-]) = Cc1nc(C=O)[nH]c1[N+](=O)[O-] + water (O)                        nitration of the aromatic ring with nitric acid      -26.6                         -25.4          18.6
Cc1c[nH]c(C=O)n1 + chlorine (ClCl) = O=Cc1nc(CCl)c[nH]1 + hydrogen chloride (Cl)                                 chlorination of a saturated carbon                   -26.0                         -25.5          18.7
Cc1c[nH]c(C=O)n1 + hydrogen ([H][H]) = Cc1c[nH]c(CO)n1                                                           hydrogenation of the C=O bond                        -13.7                         -5.4           4.0
Cc1c[nH]c(C=O)n1 + chlorine (ClCl) = Cc1nc(C=O)[nH]c1Cl + hydrogen chloride (Cl)                                 chlorination of the aromatic ring                    -26.3                         -26.1          19.1